## Electron affinities of radicals (calculated, isolated molecules, 298.15 K, ±0.5 kcal/mol)

radical	anion	electron affinity (kcal/mol)
C=CC[N]CC=C	C=CC[N-]CC=C	23.9
COc1ccc(CC([O])C(O)C2CC2)cc1	COc1ccc(CC([O-])C(O)C2CC2)cc1	64.1
COc1ccc(CC(O)C([O])C2CC2)cc1	COc1ccc(CC(O)C([O-])C2CC2)cc1	63.6
[NH]CCCCCCCO	[NH-]CCCCCCCO	19.4
NCCCCCCC[O]	NCCCCCCC[O-]	45.0
CSC1CC(C)CCC1[N]C(C)=O	CSC1CC(C)CCC1[N-]C(C)=O	64.7
[CH2]C(=O)NC1CCC(C)CC1SC	[CH2-]C(=O)NC1CCC(C)CC1SC	41.0
N#C[C]1CCNCS1	N#C[C-]1CCNCS1	39.4
CN(C[NH])C(=O)CCN	CN(C[NH-])C(=O)CCN	36.2
CN(CN)C(=O)[CH]CN	CN(CN)C(=O)[CH-]CN	40.5
CN(CN)C(=O)CC[NH]	CN(CN)C(=O)CC[NH-]	33.3
CN(C)C1C[C](S)C(=O)O1	CN(C)C1C[C-](S)C(=O)O1	40.6
CN(C)C1CC([S])C(=O)O1	CN(C)C1CC([S-])C(=O)O1	62.6